Computed reaction thermochemistry (isolated molecules, 298.15 K, ±0.7 kcal/mol):

reaction	type	ΔH (kcal/mol)
COC(C)CCC(C)(C)C + methane, C -> isobutane, CC(C)C + CCCC(C)OC	exchange of groups with methane	4.3
COC(C)CCC(C)(C)C + chlorine, ClCl -> CC(CCC(C)(C)C)OCCl + hydrogen chloride, Cl	chlorination of a saturated carbon	-33.2